Computed geometry (gas phase, Å, at the energy minimum)

**CSCC(=O)c1cccc(C(=O)O)c1, C10H10O3S**

Rotational constants (GHz): 0.998, 0.369, 0.290

24
CSCC(=O)c1cccc(C(=O)O)c1
H 2.28 -1.50 -2.79
C 0.52 -0.77 0.02
C 1.55 -1.25 -0.79
H -2.73 0.29 2.13
C 0.36 -0.52 -2.75
H -2.62 2.87 2.56
H -1.10 3.78 2.49
H 0.63 -0.87 1.09
O -2.65 0.95 -0.28
S -0.66 1.47 2.49
O 2.83 -2.02 1.07
C -1.71 0.19 1.76
C -1.64 2.93 2.09
O 3.66 -2.29 -0.99
H 0.29 -0.43 -3.82
H -1.75 3.04 1.01
C -1.73 0.36 0.26
C -0.59 -0.17 -0.55
H -1.54 0.42 -2.37
C -0.67 -0.05 -1.95
C 2.72 -1.88 -0.12
H -1.30 -0.76 2.07
C 1.47 -1.12 -2.17
H 4.36 -2.68 -0.45

**C=Cc1cccc(/C=C/CCc2ccccc2)c1, C18H18**

Rotational constants (GHz): 0.663, 0.229, 0.177

36
C=Cc1cccc(/C=C/CCc2ccccc2)c1
H 2.19 3.01 2.75
H 1.81 0.75 3.84
H -1.44 -3.33 -4.09
C 0.53 1.70 2.41
C 1.44 -0.56 0.67
H -2.04 0.84 -2.07
H 2.64 -1.05 2.37
H 0.49 -0.26 3.27
C -0.73 3.95 1.31
H -2.40 2.65 0.97
H 1.43 -4.15 -1.02
C -1.16 -1.76 -2.65
H 2.96 0.54 1.68
C -0.91 -3.02 -3.20
C -2.50 0.34 -2.91
C 1.23 0.48 2.95
H -3.25 0.89 -3.46
C -0.47 -1.38 -1.50
H -2.66 -1.33 -4.15
H -0.68 -0.43 -1.04
H 0.20 -4.85 -3.05
C 0.70 -3.48 -1.48
H -1.29 0.67 1.94
H 1.09 4.99 1.79
C 0.57 4.05 1.81
H 1.67 -2.63 0.87
C 0.02 -3.88 -2.62
C 1.24 -1.82 0.28
C -2.16 -0.90 -3.29
C -1.39 2.73 1.36
H 1.05 0.25 0.08
H -1.21 4.82 0.89
C -0.77 1.61 1.91
C 2.17 -0.17 1.92
C 0.48 -2.22 -0.91
C 1.19 2.93 2.36

**C=CCC(=S)c1ccc(OC)cc1, C11H12OS**

Rotational constants (GHz): 1.368, 0.388, 0.324

25
C=CCC(=S)c1ccc(OC)cc1
C -1.14 -1.02 -0.10
C 0.11 -0.47 -0.35
H 2.60 1.29 -3.07
H 0.87 2.63 -0.92
H 0.84 0.75 2.71
H 3.83 0.73 -0.94
H -1.39 -0.24 3.19
S 3.01 1.64 1.46
O -2.88 -1.43 1.55
C 1.30 2.42 -1.90
H -4.55 -2.41 1.03
C 0.28 0.25 1.93
C 2.17 0.76 0.36
C -3.64 -2.08 0.54
H -1.68 -1.50 -0.90
H -3.89 -1.39 -0.27
C 2.19 1.46 -2.08
C 2.76 0.56 -1.01
H 0.97 3.03 -2.73
H 2.63 -0.49 -1.32
C -0.95 -0.29 2.20
C -1.68 -0.93 1.19
H -3.10 -2.94 0.14
H 0.50 -0.53 -1.36
C 0.85 0.18 0.65

**CNC(=O)COP(=O)(O)O, C3H8NO5P**

Rotational constants (GHz): 3.045, 0.620, 0.584

18
CNC(=O)COP(=O)(O)O
O -0.54 1.57 2.45
H -0.93 -0.49 -3.92
N -0.72 -0.57 -1.86
H -0.17 0.95 -3.20
H -1.53 0.10 0.78
O 0.99 0.38 -0.76
O 1.13 0.12 3.75
H -1.58 -1.08 -1.80
C -0.07 -0.24 -0.74
C -0.24 -0.14 -3.16
O 1.89 1.09 1.67
P 0.57 0.63 2.37
O 0.16 -0.72 1.62
H 1.79 0.93 0.71
C -0.76 -0.64 0.56
H 0.75 -0.55 -3.35
H 0.48 0.27 4.44
H -1.22 -1.62 0.45

**C#Cc1cccc(NCC=O)c1, C10H9NO**

Rotational constants (GHz): 1.917, 0.481, 0.387

21
C#Cc1cccc(NCC=O)c1
C 1.91 0.02 0.33
C 2.47 -0.59 -0.79
C -1.24 -1.40 -3.85
C -0.53 -1.09 -2.92
C -1.67 1.24 3.20
H 0.57 0.92 2.32
C -1.40 0.86 1.76
H -1.85 -1.67 -4.67
C -0.27 -0.11 -0.70
N -0.00 0.91 1.49
C 0.31 -0.72 -1.82
C 0.53 0.26 0.38
H -1.85 -0.13 1.61
O -0.79 1.42 4.01
H -1.33 0.07 -0.70
H -2.73 1.31 3.48
H 2.53 0.31 1.16
H 2.11 -1.43 -2.74
H -1.97 1.55 1.13
H 3.53 -0.77 -0.81
C 1.68 -0.96 -1.87

**CCC=[N+]=[N-], C3H6N2**

Rotational constants (GHz): 18.211, 2.554, 2.495

11
CCC=[N+]=[N-]
H -1.25 -1.33 0.19
C 0.65 0.44 -0.84
C -1.27 -0.32 0.60
H 0.82 -0.28 1.14
H 0.19 1.04 -1.61
C 0.11 0.31 0.55
H -1.64 -0.38 1.63
H -1.99 0.26 0.02
N 2.62 -0.83 -1.50
N 1.69 -0.23 -1.21
H 0.08 1.30 1.02